Calculated positions (Å), displacements from the relaxed shape (Å), forces (eV/Å, ±0.009) and work on the way back, half of force times distance (eV), distorted molecules. Atoms in the order of the SMILES, hydrogens last

C[Si](C)(C)[C@H](Cl)CCc1ccccc1

33
positions, displacements, forces, work
C 1.814 -1.901 1.221 -0.035 -0.078 -0.066 2.659 4.835 2.703 0.324
Si 0.919 -2.212 -0.230 0.032 -0.008 0.040 -2.114 -1.354 -2.335 0.075
C -0.411 -3.600 0.151 -0.060 -0.045 0.090 0.605 3.267 -2.963 0.225
C 2.096 -2.683 -1.631 0.053 0.000 0.021 -2.359 0.760 -1.164 0.075
C -0.018 -0.667 -0.772 0.020 -0.042 -0.018 -2.446 0.924 0.984 0.053
Cl -1.180 -1.047 -2.221 -0.086 -0.044 -0.042 1.027 0.240 0.768 0.066
C 0.889 0.480 -1.046 0.032 -0.082 0.030 0.774 2.072 -1.621 0.097
C 0.207 1.872 -1.417 0.102 0.002 -0.071 -3.073 -1.208 1.782 0.221
C -0.679 2.277 -0.194 0.061 -0.011 -0.020 -3.470 0.900 -0.810 0.103
C -0.239 2.922 1.018 -0.091 0.074 0.058 4.973 -0.906 -3.233 0.354
C -0.956 3.216 2.095 -0.043 0.030 0.025 -1.237 -0.634 1.130 -0.031
C -2.347 2.791 2.037 -0.060 -0.175 -0.027 5.775 7.196 13.706 0.988
C -2.802 2.418 0.994 0.085 0.009 0.053 -8.753 -4.216 -12.395 0.719
C -2.121 2.201 -0.296 -0.004 0.129 -0.127 3.120 -0.441 3.549 0.260
H 2.661 -1.070 1.182 0.045 -0.004 0.064 -1.373 -1.515 -0.784 0.053
H 1.253 -1.361 2.009 0.063 0.103 -0.071 -0.251 -1.018 -0.022 0.060
H 2.373 -2.701 1.586 0.024 0.021 -0.068 0.441 -1.593 0.890 0.042
H -0.937 -3.700 -0.811 -0.008 0.085 0.021 0.260 -0.520 0.216 0.021
H -1.147 -3.228 0.805 -0.099 0.037 -0.043 -0.558 0.146 1.297 -0.002
H 0.140 -4.421 0.418 -0.016 0.046 0.035 0.695 -2.288 0.882 0.043
H 2.565 -3.611 -1.420 -0.007 -0.006 -0.013 0.527 -0.875 -0.005 -0.001
H 1.376 -2.799 -2.518 -0.117 0.046 0.060 1.152 -0.130 0.954 0.042
H 2.818 -1.926 -1.930 0.026 -0.016 -0.096 0.029 -0.005 0.287 0.013
H -0.783 -0.239 -0.022 -0.046 0.113 -0.061 1.025 -1.173 -0.722 0.068
H 1.470 0.710 -0.039 -0.052 0.002 0.180 -0.440 -0.768 -2.371 0.203
H 1.409 0.252 -2.045 -0.077 -0.067 -0.110 0.502 0.099 1.948 0.130
H 0.910 2.655 -1.553 0.075 0.006 0.018 0.898 0.421 -0.493 -0.031
H -0.554 1.800 -2.287 -0.032 0.052 -0.059 1.676 -0.059 1.158 0.063
H 0.909 3.090 0.922 -0.011 0.065 -0.048 -1.889 0.126 0.814 0.005
H -0.490 3.682 2.971 -0.051 0.058 0.034 -0.434 -0.214 -0.392 0.002
H -2.887 3.235 3.031 -0.003 0.004 0.106 0.552 -1.818 -2.646 0.145
H -3.978 2.325 0.962 -0.024 0.088 0.036 2.293 -0.151 -0.202 0.038
H -2.597 1.672 -1.074 -0.011 0.041 -0.034 -0.588 -0.101 -0.910 -0.017

Sum of the work: 4.403 eV. Energy above the relaxed shape: 4.279 eV

Cc1ccc(/N=C/C=C\Cl)cc1

22
positions, displacements, forces, work
C 0.101 -2.286 3.416 0.003 -0.080 0.012 1.764 3.416 1.904 0.123
C 0.385 -1.463 2.226 0.144 -0.058 0.084 -8.610 4.686 2.271 0.660
C 1.152 -1.704 1.217 -0.115 -0.026 -0.017 6.676 -6.371 0.966 0.309
C 1.470 -0.985 0.165 0.031 -0.074 0.073 0.085 3.643 -6.268 0.362
C 0.544 0.074 -0.213 -0.014 -0.059 -0.021 3.265 -1.690 0.389 -0.023
N 0.861 0.822 -1.359 0.080 -0.058 0.008 -4.593 1.160 -2.437 0.227
C -0.279 1.231 -2.067 -0.040 -0.048 -0.038 8.751 0.286 0.866 0.198
C -0.081 2.046 -3.223 -0.031 -0.044 -0.005 6.798 -0.505 0.431 0.095
C -0.938 2.535 -4.035 0.092 -0.045 -0.050 -3.948 1.838 -3.651 0.132
Cl -2.654 2.241 -3.774 0.053 -0.085 -0.092 -0.069 -0.001 0.169 0.010
C -0.388 0.352 0.707 0.078 -0.071 -0.004 -5.235 2.117 3.855 0.287
C -0.635 -0.351 2.003 -0.021 -0.010 0.139 12.645 -4.014 -10.411 0.836
H 0.873 -1.873 4.190 0.067 -0.006 0.029 -1.532 -0.966 -0.730 0.059
H 0.367 -3.256 3.224 0.078 0.006 0.002 0.114 -2.647 -0.115 0.004
H -0.922 -2.067 3.753 -0.019 0.039 -0.066 0.541 -0.664 0.096 0.021
H 1.870 -2.634 1.538 -0.077 -0.138 0.106 -1.325 1.928 -1.368 0.155
H 2.259 -1.072 -0.704 0.015 0.041 -0.104 -1.244 -0.670 2.369 0.146
H -1.191 1.018 -1.819 0.068 -0.002 -0.076 -5.068 -1.543 1.802 0.239
H 1.113 2.215 -3.510 0.142 -0.099 -0.016 -3.268 -0.341 0.847 0.222
H -0.919 3.112 -5.020 -0.077 -0.066 -0.159 0.967 -0.892 1.823 0.153
H -1.131 1.259 0.531 -0.006 -0.002 0.002 1.597 -1.846 0.182 0.003
H -1.303 -0.099 2.544 0.102 -0.001 -0.017 -8.308 3.074 7.011 0.485

Sum of the work: 4.703 eV. Energy above the relaxed shape: 4.708 eV

C=C(CO/C=C/[SiH3])S(C)(=O)=O

23
positions, displacements, forces, work
C -0.939 -1.563 -2.457 0.000 0.000 0.000 0.074 0.006 0.002 0.000
C -0.973 -1.109 -1.206 0.000 0.000 0.000 0.003 0.485 0.118 0.000
C 0.237 -0.759 -0.402 0.000 0.000 0.000 0.533 0.642 0.412 0.000
O 0.297 0.680 -0.087 0.083 0.038 0.059 -5.009 -2.938 -3.660 0.372
C 1.246 1.125 0.588 0.000 0.000 0.000 3.644 1.548 2.546 0.000
C 2.279 0.449 1.106 0.000 0.000 0.000 0.633 0.087 0.402 0.000
Si 3.575 1.340 2.071 0.000 0.000 0.000 -0.133 -0.148 -0.085 0.000
S -2.542 -1.050 -0.380 0.000 0.000 0.000 -0.077 -0.010 0.064 0.000
C -2.947 0.665 -0.323 0.000 0.000 0.000 0.030 -0.008 -0.017 0.000
O -2.317 -1.503 0.962 0.000 0.000 0.000 0.014 0.009 -0.037 0.000
O -3.511 -1.698 -1.215 0.000 0.000 0.000 0.018 -0.011 -0.017 0.000
H -1.850 -1.856 -2.960 0.000 0.000 0.000 0.010 -0.027 0.024 0.000
H 0.003 -1.663 -2.980 0.000 0.000 0.000 -0.021 0.013 -0.002 0.000
H 0.228 -1.304 0.544 0.000 0.000 0.000 -0.001 0.052 -0.028 0.000
H 1.138 -1.017 -0.963 0.000 0.000 0.000 -0.037 0.048 0.043 0.000
H 1.134 2.194 0.710 0.000 0.000 0.000 0.223 0.171 0.177 0.000
H 2.346 -0.622 0.961 0.000 0.000 0.000 -0.012 0.010 -0.004 0.000
H 3.245 2.780 2.070 0.000 0.000 0.000 0.003 0.013 0.005 0.000
H 4.910 1.146 1.472 0.000 0.000 0.000 0.049 0.023 0.013 0.000
H 3.636 0.857 3.465 0.000 0.000 0.000 0.033 0.019 0.024 0.000
H -3.049 1.035 -1.339 0.000 0.000 0.000 -0.005 0.000 -0.002 0.000
H -2.168 1.193 0.216 0.000 0.000 0.000 0.017 0.014 0.012 0.000
H -3.897 0.720 0.204 0.000 0.000 0.000 0.008 0.003 0.006 0.000

Sum of the work: 0.372 eV. Energy above the relaxed shape: 0.339 eV